# Calculated dissociation curves (gas phase, molecules kept rigid in the shapes that they have in contact, zero with the same shapes far apart, ±0.4 kJ/mol)

## CN(C)[P@@H]CCl and phenol, Oc1ccccc1, P···C

distance (Å)  energy (kJ/mol)
3.18          -9
3.38          -19
3.58          -21
3.78          -20
3.98          -17
4.28          -13
4.58          -10
5.08          -6
5.58          -3
6.58          -1
7.58          -1
9.58          0

## [C-]#[N+]CF and ethanol, CCO, C···O

distance (Å)  energy (kJ/mol)
2.74          -9
2.94          -19
3.14          -21
3.34          -20
3.54          -17
3.84          -14
4.14          -11
4.64          -7
5.14          -5
6.14          -2
7.14          -1
9.14          -1

## methane, C and methyl formate, COC=O, C···C

distance (Å)  energy (kJ/mol)
3.09          -2
3.29          -5
3.49          -5
3.69          -5
3.89          -4
4.19          -3
4.49          -2
4.99          -1
5.49          -1
6.49          0
7.49          0
9.49          0